Bond strengths (computed, gas phase, 298.15 K, some bonds left out, machine-learned potential, ±0.02 eV)

CC1CCCC([N+](=O)[O-])N1:

bond	radicals formed	bond dissociation enthalpy (eV)
C-C	methyl radical, [CH3] + O=[N+]([O-])C1CCC[CH]N1	3.720
C-H	[CH2]C1CCCC([N+](=O)[O-])N1 + hydrogen atom, [H]	4.445
C-H	C[C]1CCCC([N+](=O)[O-])N1 + hydrogen atom, [H]	4.028
C-H	CC1[CH]CCC([N+](=O)[O-])N1 + hydrogen atom, [H]	4.377
C-H	CC1C[CH]CC([N+](=O)[O-])N1 + hydrogen atom, [H]	4.320
N-H	CC1CCCC([N+](=O)[O-])[N]1 + hydrogen atom, [H]	4.347
C-N	CC1CCC[CH]N1 + O=[N+][O-]	2.592

CC1CCCC(c2ccccc2)N1:

bond	radicals formed	bond dissociation enthalpy (eV)
C-C	methyl radical, [CH3] + [CH]1CCCC(c2ccccc2)N1	3.641
C-C	CC1CCC[CH]N1 + phenyl radical, [c]1ccccc1	4.191
C-H	[CH2]C1CCCC(c2ccccc2)N1 + hydrogen atom, [H]	4.433
C-H	C[C]1CCCC(c2ccccc2)N1 + hydrogen atom, [H]	3.964
C-H	CC1[CH]CCC(c2ccccc2)N1 + hydrogen atom, [H]	4.368
C-H	CC1C[CH]CC(c2ccccc2)N1 + hydrogen atom, [H]	4.291
C-H	CC1CC[CH]C(c2ccccc2)N1 + hydrogen atom, [H]	4.375
C-H	CC1CCC[C](c2ccccc2)N1 + hydrogen atom, [H]	3.578
C-H	CC1CCCC(c2[c]cccc2)N1 + hydrogen atom, [H]	4.880
C-H	CC1CCCC(c2c[c]ccc2)N1 + hydrogen atom, [H]	4.877
C-H	CC1CCCC(c2cc[c]cc2)N1 + hydrogen atom, [H]	4.888
N-H	CC1CCCC(c2ccccc2)[N]1 + hydrogen atom, [H]	4.156

CCC1CCCC(Br)N1:

bond	radicals formed	bond dissociation enthalpy (eV)
C-C	methyl radical, [CH3] + [CH2]C1CCCC(Br)N1	3.904
C-C	ethyl radical, [CH2]C + BrC1CCC[CH]N1	3.646
C-Br	CCC1CCC[CH]N1 + bromine atom, [Br]	3.061
C-H	[CH2]CC1CCCC(Br)N1 + hydrogen atom, [H]	4.360
C-H	C[CH]C1CCCC(Br)N1 + hydrogen atom, [H]	4.293
C-H	CC[C]1CCCC(Br)N1 + hydrogen atom, [H]	4.024
C-H	CCC1[CH]CCC(Br)N1 + hydrogen atom, [H]	4.352
C-H	CCC1C[CH]CC(Br)N1 + hydrogen atom, [H]	4.329
C-H	CCC1CCC[C](Br)N1 + hydrogen atom, [H]	4.183
N-H	CCC1CCCC(Br)[N]1 + hydrogen atom, [H]	4.320